Reaction enthalpies from bond strengths, computed (isolated molecules, 298.15 K, bond dissociation enthalpies in kcal/mol, ±0.6 kcal/mol)

COPC + hydrogen chloride, Cl → CPOCCl + hydrogen, [H][H]; broken C-H in COPC 96.8, Cl-H in hydrogen chloride, Cl 103.0; formed C-Cl in CPOCCl 83.7, H-H in hydrogen, [H][H] 104.1; ΔH 199.8 - 187.8 = 12.0 kcal/mol

COc1ccc(CPOC(F)(F)F)cc1 + hydrogen chloride, Cl → COc1ccc(Cl)cc1 + CPOC(F)(F)F; broken C-C in COc1ccc(CPOC(F)(F)F)cc1 101.7, Cl-H in hydrogen chloride, Cl 103.0; formed C-Cl in COc1ccc(Cl)cc1 97.5, C-H in CPOC(F)(F)F 99.5; ΔH 204.7 - 197.0 = 7.7 kcal/mol

CP(C)CPc1ccc([N+](=O)[O-])cc1 + hydrogen fluoride, F → O=[N+]([O-])c1ccc(F)cc1 + CP(C)CP; broken C-P in CP(C)CPc1ccc([N+](=O)[O-])cc1 85.0, F-H in hydrogen fluoride, F 136.3; formed C-F in O=[N+]([O-])c1ccc(F)cc1 126.6, P-H in CP(C)CP 80.9; ΔH 221.3 - 207.5 = 13.8 kcal/mol